## Proton affinities, calculated (gas phase, 298.15 K, ±2 kJ/mol)

### C#Cc1ncc(N)cn1

{"ion_formed": "C#Cc1ncc(N)c[nH+]1", "atom": "N", "proton_affinity_kj_per_mol": 920}
{"ion_formed": "C#Cc1ncc([NH3+])cn1", "atom": "N", "proton_affinity_kj_per_mol": 819}

### C#Cc1ncc(OC(C)=O)cn1

{"ion_formed": "C#Cc1ncc(OC(C)=O)c[nH+]1", "atom": "N", "proton_affinity_kj_per_mol": 904}
{"ion_formed": "C#Cc1ncc(OC(C)=[OH+])cn1", "atom": "O", "proton_affinity_kj_per_mol": 785}

### C#Cc1ncc(S(C)(=O)=O)cn1

{"ion_formed": "C#Cc1ncc(S(C)(=O)=O)c[nH+]1", "atom": "N", "proton_affinity_kj_per_mol": 867}
{"ion_formed": "C#Cc1ncc(S(C)(=O)=[OH+])cn1", "atom": "O", "proton_affinity_kj_per_mol": 785}

### C#Cc1ncc(SC)cn1

{"ion_formed": "C#Cc1ncc(SC)c[nH+]1", "atom": "N", "proton_affinity_kj_per_mol": 909}
{"ion_formed": "C#Cc1ncc([SH+]C)cn1", "atom": "S", "proton_affinity_kj_per_mol": 790}

### C#Cc1ncc([N+](=O)[O-])cn1

{"ion_formed": "C#Cc1ncc([N+](=O)[O-])c[nH+]1", "atom": "N", "proton_affinity_kj_per_mol": 842}

### C=Cc1cnc(-c2ccccc2)nc1

{"ion_formed": "C=Cc1cnc(-c2ccccc2)[nH+]c1", "atom": "N", "proton_affinity_kj_per_mol": 929}